## Proton affinities of O=C(COc1ccccc1)NO (calculated, isolated molecules, 298.15 K, machine-learned potential, ±2 kJ/mol)

ion formed	atom	proton affinity (kJ/mol)
ONC(=[OH+])COc1ccccc1	O	857.1